**Bond dissociation enthalpies, calculated (isolated molecules, 298.15 K, ±0.6 kcal/mol)**

**COC1CC(CN)CO1**

bond  radicals formed           bond dissociation enthalpy (kcal/mol)
C-O   [CH3] + NCC1COC([O])C1    83.9
C-O   C[O] + NCC1C[CH]OC1       90.0
C-C   COC1C[CH]CO1 + [CH2]N     80.9
C-N   [CH2]C1COC(OC)C1 + [NH2]  85.7
C-H   [CH2]OC1CC(CN)CO1 + [H]   97.0
C-H   CO[C]1CC(CN)CO1 + [H]     96.5
C-H   COC1[CH]C(CN)CO1 + [H]    100.0
C-H   COC1C[C](CN)CO1 + [H]     97.2
C-H   COC1CC([CH]N)CO1 + [H]    91.6
N-H   COC1CC(C[NH])CO1 + [H]    99.5
C-H   COC1CC(CN)[CH]O1 + [H]    95.1

**NC(=O)c1ccc(Cc2ccccc2)nc1**

bond  radicals formed                     bond dissociation enthalpy (kcal/mol)
C-N   [NH2] + O=[C]c1ccc(Cc2ccccc2)nc1    98.5
C-C   N[C]=O + [c]1ccc(Cc2ccccc2)nc1      101.3
C-C   NC(=O)c1cc[c]nc1 + [CH2]c1ccccc1    88.0
C-C   [CH2]c1ccc(C(N)=O)cn1 + [c]1ccccc1  91.5
N-H   [NH]C(=O)c1ccc(Cc2ccccc2)nc1 + [H]  110.9
C-H   NC(=O)c1[c]cc(Cc2ccccc2)nc1 + [H]   110.8
C-H   NC(=O)c1c[c]c(Cc2ccccc2)nc1 + [H]   113.1
C-H   NC(=O)c1ccc([CH]c2ccccc2)nc1 + [H]  81.5
C-H   NC(=O)c1ccc(Cc2[c]cccc2)nc1 + [H]   112.5
C-H   NC(=O)c1ccc(Cc2c[c]ccc2)nc1 + [H]   112.5
C-H   NC(=O)c1ccc(Cc2cc[c]cc2)nc1 + [H]   112.9
C-H   NC(=O)c1[c]nc(Cc2ccccc2)cc1 + [H]   104.0